Tautomers, calculated (gas phase, 298.15 K, from a machine-learned potential, ±0.02 eV)

{"tautomer_a": "CC(C)(C)CC(=O)OCC(N)=O", "tautomer_b": "CC(C)(C)CC(=O)OCC(=N)O", "delta_h_a_to_b_ev": 0.499, "delta_g_a_to_b_ev": 0.484}
{"tautomer_a": "CC(C)(C)CC(=O)OCC(N)=O", "tautomer_b": "CC(C)(C)C=C(O)OC=C(N)O", "delta_h_a_to_b_ev": 2.263, "delta_g_a_to_b_ev": 2.240}
{"tautomer_a": "CC(C)(C)CC(=O)OCC(N)=O", "tautomer_b": "CC(C)(C)CC(=O)OC=C(N)O", "delta_h_a_to_b_ev": 1.051, "delta_g_a_to_b_ev": 1.024}
{"tautomer_a": "CC(C)(C)CC(=O)OCC(N)=O", "tautomer_b": "CC(C)(C)C=C(O)OCC(N)=O", "delta_h_a_to_b_ev": 1.139, "delta_g_a_to_b_ev": 1.117}
{"tautomer_a": "CC(C)(C)CC(=O)OCC1CC1", "tautomer_b": "CC(C)(C)C=C(O)OCC1CC1", "delta_h_a_to_b_ev": 1.234, "delta_g_a_to_b_ev": 1.213}
{"tautomer_a": "CC(C)(C)CC(=O)OCC=O", "tautomer_b": "CC(C)(C)CC(=O)OC=CO", "delta_h_a_to_b_ev": 0.309, "delta_g_a_to_b_ev": 0.291}
{"tautomer_a": "CC(C)(C)CC(=O)OCC=O", "tautomer_b": "CC(C)(C)C=C(O)OCC=O", "delta_h_a_to_b_ev": 1.247, "delta_g_a_to_b_ev": 1.251}
{"tautomer_a": "CC(C)(C)CC(=O)OCC=O", "tautomer_b": "CC(C)(C)C=C(O)OC=CO", "delta_h_a_to_b_ev": 1.566, "delta_g_a_to_b_ev": 1.528}
{"tautomer_a": "CC(C)(C)CC(=O)OCCl", "tautomer_b": "CC(C)(C)C=C(O)OCCl", "delta_h_a_to_b_ev": 1.157, "delta_g_a_to_b_ev": 1.151}
{"tautomer_a": "CC(C)(C)CC(=O)OCN", "tautomer_b": "CC(C)(C)C=C(O)OCN", "delta_h_a_to_b_ev": 1.143, "delta_g_a_to_b_ev": 1.143}
{"tautomer_a": "CC(C)(C)CC(=O)OC[N+](=O)[O-]", "tautomer_b": "CC(C)(C)C=C(O)OC[N+](=O)[O-]", "delta_h_a_to_b_ev": 1.205, "delta_g_a_to_b_ev": 1.205}
{"tautomer_a": "CC(C)(C)CC(=O)OC[N+](=O)[O-]", "tautomer_b": "CC(C)(C)C=C(O)OC=[N+]([O-])O", "delta_h_a_to_b_ev": 1.837, "delta_g_a_to_b_ev": 1.832}
{"tautomer_a": "CC(C)(C)CC(=O)OC[N+](=O)[O-]", "tautomer_b": "CC(C)(C)CC(=O)OC=[N+]([O-])O", "delta_h_a_to_b_ev": 0.733, "delta_g_a_to_b_ev": 0.700}
{"tautomer_a": "CC(C)(C)COC(=O)CBr", "tautomer_b": "CC(C)(C)COC(O)=CBr", "delta_h_a_to_b_ev": 0.993, "delta_g_a_to_b_ev": 0.995}
{"tautomer_a": "CC(C)(C)COC(=O)CC(=O)O", "tautomer_b": "CC(C)(C)COC(=O)C=C(O)O", "delta_h_a_to_b_ev": 0.336, "delta_g_a_to_b_ev": 0.375}
{"tautomer_a": "CC(C)(C)COC(=O)CC(=O)O", "tautomer_b": "CC(C)(C)COC(O)=CC(=O)O", "delta_h_a_to_b_ev": 0.363, "delta_g_a_to_b_ev": 0.404}